# Computed conformers of NC[C@@H]1CN1c1ccco1 (gas phase, atoms numbered as in the SMILES, hydrogens last, from a machine-learned potential, ±0.1 kcal/mol)

conformer: shape, ΔE (kcal/mol)
1: H11-N1-C2-C3 178°; N1-C2-C3-C4 28°; C4-N5-C6-C7 -36°, 0.00
2: H11-N1-C2-C3 62°; N1-C2-C3-C4 142°; C4-N5-C6-C7 -149°, 0.79
3: H11-N1-C2-C3 -62°; N1-C2-C3-C4 -87°; C4-N5-C6-C7 -143°, 1.71
4: H11-N1-C2-C3 -167°; N1-C2-C3-C4 14°; C4-N5-C6-C7 43°, 2.36
5: H11-N1-C2-C3 -64°; N1-C2-C3-C4 146°; C4-N5-C6-C7 38°, 2.50